# Computed bonds broken and formed (isolated molecules, 298.15 K, bond dissociation enthalpies in kJ/mol, ±3 kJ/mol)

O=C(CCO)Cc1ccc(F)cc1 + hydrogen bromide (Br) → OCBr + CC(=O)Cc1ccc(F)cc1
Broken: C-C in O=C(CCO)Cc1ccc(F)cc1 349, Br-H in hydrogen bromide (Br) 365
Formed: C-Br in OCBr 287, C-H in CC(=O)Cc1ccc(F)cc1 403
ΔH = 714 - 690 = 24 kJ/mol

NCc1nc2ccc(C=O)cc2[nH]1 + hydrogen chloride (Cl) → NCc1nc2ccc(C=O)c(Cl)c2[nH]1 + hydrogen ([H][H])
Broken: C-H in NCc1nc2ccc(C=O)cc2[nH]1 479, Cl-H in hydrogen chloride (Cl) 431
Formed: C-Cl in NCc1nc2ccc(C=O)c(Cl)c2[nH]1 404, H-H in hydrogen ([H][H]) 435
ΔH = 910 - 839 = 71 kJ/mol

CC(=O)Oc1cccnc1Cc1ccccc1 + bromine (BrBr) → BrCc1ccccc1 + CC(=O)Oc1cccnc1Br
Broken: C-C in CC(=O)Oc1cccnc1Cc1ccccc1 379, Br-Br in bromine (BrBr) 192
Formed: C-Br in BrCc1ccccc1 245, C-Br in CC(=O)Oc1cccnc1Br 326
ΔH = 571 - 571 = 0 kJ/mol

CC(C)(CCc1ccccc1)S(C)(=O)=O + hydrogen sulfide (S) → SCCc1ccccc1 + CC(C)S(C)(=O)=O
Broken: C-C in CC(C)(CCc1ccccc1)S(C)(=O)=O 362, S-H in hydrogen sulfide (S) 380
Formed: C-S in SCCc1ccccc1 317, C-H in CC(C)S(C)(=O)=O 406
ΔH = 742 - 723 = 19 kJ/mol